Computed forces (±0.014 nN), one bond to hydrogen stretched or pressed. Atoms in the order of the SMILES, hydrogens last

molecule,bond,relaxed length (pm),length (pm),"force on H, away from its neighbour (nN)",energy above the relaxed shape (zJ)
CC(=O)OCC(=O)N=[N+]=[N-],C1–H11,108.7,141.3,-7.397,163